# Electron affinities of radicals, calculated (gas phase, 298.15 K, from a machine-learned potential, ±2 kJ/mol)

radical	anion	electron affinity (kJ/mol)
[C]#CCC1CC1C=CC	[C-]#CCC1CC1C=CC	296.2
[C]#CCC1CC1C=CNC(C)=O	[C-]#CCC1CC1C=CNC(C)=O	348.6
C#CCC1CC1C=C[N]C(C)=O	C#CCC1CC1C=C[N-]C(C)=O	239.7
C#CCC1CC1C=CNC([CH2])=O	C#CCC1CC1C=CNC([CH2-])=O	183.9
[C]#CCC1CC1C=CO	[C-]#CCC1CC1C=CO	332.2
C#CCC1CC1C=C[O]	C#CCC1CC1C=C[O-]	180.8
[C]#CCC1CC1C=CS(C)(=O)=O	[C-]#CCC1CC1C=CS(C)(=O)=O	336.6
C#CCC1CC1C=CS([CH2])(=O)=O	C#CCC1CC1C=CS([CH2-])(=O)=O	220.2
[C]#CCC1CC1C=Cc1ccc(OC)cc1	[C-]#CCC1CC1C=Cc1ccc(OC)cc1	298.3
[C]#CCC=CC1CC1C1CCC1	[C-]#CCC=CC1CC1C1CCC1	289.0